## Computed bond strengths (isolated molecules, 298.15 K, ±2 kJ/mol)

### ClCc1ccc(C2CO2)o1

{"bond": "C-H", "radicals_formed": "ClCc1c[c]c(C2CO2)o1 + [H]", "bond_dissociation_enthalpy_kj_per_mol": 503}
{"bond": "C-H", "radicals_formed": "ClCc1[c]cc(C2CO2)o1 + [H]", "bond_dissociation_enthalpy_kj_per_mol": 503}
{"bond": "C-C", "radicals_formed": "ClCc1cc[c]o1 + [CH]1CO1", "bond_dissociation_enthalpy_kj_per_mol": 491}
{"bond": "C-C", "radicals_formed": "[CH2]Cl + [c]1ccc(C2CO2)o1", "bond_dissociation_enthalpy_kj_per_mol": 458}
{"bond": "C-H", "radicals_formed": "ClCc1ccc(C2[CH]O2)o1 + [H]", "bond_dissociation_enthalpy_kj_per_mol": 435}
{"bond": "C-H", "radicals_formed": "ClCc1ccc([C]2CO2)o1 + [H]", "bond_dissociation_enthalpy_kj_per_mol": 407}
{"bond": "C-H", "radicals_formed": "Cl[CH]c1ccc(C2CO2)o1 + [H]", "bond_dissociation_enthalpy_kj_per_mol": 354}
{"bond": "C-Cl", "radicals_formed": "[Cl] + [CH2]c1ccc(C2CO2)o1", "bond_dissociation_enthalpy_kj_per_mol": 281}

### ClCc1ccco1

{"bond": "C-H", "radicals_formed": "ClCc1c[c]co1 + [H]", "bond_dissociation_enthalpy_kj_per_mol": 502}
{"bond": "C-H", "radicals_formed": "ClCc1[c]cco1 + [H]", "bond_dissociation_enthalpy_kj_per_mol": 499}
{"bond": "C-H", "radicals_formed": "ClCc1cc[c]o1 + [H]", "bond_dissociation_enthalpy_kj_per_mol": 498}
{"bond": "C-C", "radicals_formed": "[CH2]Cl + [c]1ccco1", "bond_dissociation_enthalpy_kj_per_mol": 452}
{"bond": "C-H", "radicals_formed": "Cl[CH]c1ccco1 + [H]", "bond_dissociation_enthalpy_kj_per_mol": 351}
{"bond": "C-Cl", "radicals_formed": "[Cl] + [CH2]c1ccco1", "bond_dissociation_enthalpy_kj_per_mol": 278}

### Clc1ccc(-c2ccc(C3CC3)o2)cc1

{"bond": "C-C", "radicals_formed": "Clc1cc[c]cc1 + [c]1ccc(C2CC2)o1", "bond_dissociation_enthalpy_kj_per_mol": 539}
{"bond": "C-C", "radicals_formed": "Clc1ccc(-c2cc[c]o2)cc1 + [CH]1CC1", "bond_dissociation_enthalpy_kj_per_mol": 512}
{"bond": "C-H", "radicals_formed": "Clc1ccc(-c2c[c]c(C3CC3)o2)cc1 + [H]", "bond_dissociation_enthalpy_kj_per_mol": 503}
{"bond": "C-H", "radicals_formed": "Clc1ccc(-c2[c]cc(C3CC3)o2)cc1 + [H]", "bond_dissociation_enthalpy_kj_per_mol": 499}
{"bond": "C-H", "radicals_formed": "Clc1[c]cc(-c2ccc(C3CC3)o2)cc1 + [H]", "bond_dissociation_enthalpy_kj_per_mol": 478}
{"bond": "C-H", "radicals_formed": "Clc1c[c]c(-c2ccc(C3CC3)o2)cc1 + [H]", "bond_dissociation_enthalpy_kj_per_mol": 473}
{"bond": "C-H", "radicals_formed": "Clc1ccc(-c2ccc(C3[CH]C3)o2)cc1 + [H]", "bond_dissociation_enthalpy_kj_per_mol": 455}
{"bond": "C-Cl", "radicals_formed": "[Cl] + [c]1ccc(-c2ccc(C3CC3)o2)cc1", "bond_dissociation_enthalpy_kj_per_mol": 407}
{"bond": "C-H", "radicals_formed": "Clc1ccc(-c2ccc([C]3CC3)o2)cc1 + [H]", "bond_dissociation_enthalpy_kj_per_mol": 395}